Calculated bond strengths (isolated molecules, 298.15 K, from a machine-learned potential, ±0.4 kcal/mol)

CC(C)(C=O)CCl

| bond | radicals formed | bond dissociation enthalpy (kcal/mol) |
| --- | --- | --- |
| C-C | C[C](C)C=O + [CH2]Cl | 74.6 |
| C-C | methyl radical ([CH3]) + C[C](C=O)CCl | 78.2 |
| C-C | C[C](C)CCl + formyl radical ([CH]=O) | 78.3 |
| C-Cl | [CH2]C(C)(C)C=O + chlorine atom ([Cl]) | 84.3 |
| C-H | CC(C)([C]=O)CCl + hydrogen atom ([H]) | 89.5 |
| C-H | CC(C)([CH]Cl)C=O + hydrogen atom ([H]) | 98.0 |
| C-H | [CH2]C(C)(C=O)CCl + hydrogen atom ([H]) | 102.0 |

CC(C)(C=O)CF

| bond | radicals formed | bond dissociation enthalpy (kcal/mol) |
| --- | --- | --- |
| C-C | C[C](C)C=O + [CH2]F | 77.6 |
| C-C | methyl radical ([CH3]) + C[C](C=O)CF | 79.3 |
| C-C | C[C](C)CF + formyl radical ([CH]=O) | 80.5 |
| C-H | CC(C)([C]=O)CF + hydrogen atom ([H]) | 89.6 |
| C-H | CC(C)([CH]F)C=O + hydrogen atom ([H]) | 100.9 |
| C-H | [CH2]C(C)(C=O)CF + hydrogen atom ([H]) | 102.2 |
| C-F | [CH2]C(C)(C)C=O + fluorine atom ([F]) | 112.2 |

CC(C)(C=O)CO

| bond | radicals formed | bond dissociation enthalpy (kcal/mol) |
| --- | --- | --- |
| C-C | C[C](C)C=O + [CH2]O | 74.9 |
| C-C | methyl radical ([CH3]) + C[C](C=O)CO | 79.1 |
| C-C | C[C](C)CO + formyl radical ([CH]=O) | 83.2 |
| C-H | CC(C)([C]=O)CO + hydrogen atom ([H]) | 89.8 |
| C-O | [CH2]C(C)(C)C=O + hydroxyl radical ([OH]) | 95.9 |
| C-H | CC(C)([CH]O)C=O + hydrogen atom ([H]) | 96.7 |
| C-H | [CH2]C(C)(C=O)CO + hydrogen atom ([H]) | 101.5 |
| O-H | CC(C)(C=O)C[O] + hydrogen atom ([H]) | 106.8 |

CC(C)(C=O)CS(C)(=O)=O

| bond | radicals formed | bond dissociation enthalpy (kcal/mol) |
| --- | --- | --- |
| C-S | [CH2]C(C)(C)C=O + C[S](=O)=O | 70.6 |
| C-S | CC(C)(C=O)C[S](=O)=O + methyl radical ([CH3]) | 71.7 |
| C-C | methyl radical ([CH3]) + C[C](C=O)CS(C)(=O)=O | 73.9 |
| C-C | C[C](C)C=O + [CH2]S(C)(=O)=O | 77.7 |
| C-C | C[C](C)CS(C)(=O)=O + formyl radical ([CH]=O) | 77.8 |
| C-H | CC(C)([C]=O)CS(C)(=O)=O + hydrogen atom ([H]) | 90.1 |
| C-H | CC(C)([CH]S(C)(=O)=O)C=O + hydrogen atom ([H]) | 100.1 |
| C-H | [CH2]C(C)(C=O)CS(C)(=O)=O + hydrogen atom ([H]) | 101.7 |
| C-H | [CH2]S(=O)(=O)CC(C)(C)C=O + hydrogen atom ([H]) | 104.7 |